# Isomers (computed, gas phase, 298.15 K)

## C9H5F3 (±0.5 kcal/mol)

{"isomer": "C#Cc1cccc(C(F)(F)F)c1", "relative_enthalpy_kcal_per_mol": 0.0}
{"isomer": "C#Cc1ccccc1C(F)(F)F", "relative_enthalpy_kcal_per_mol": 1.7}

## C7H7NO2S (±0.5 kcal/mol)

{"isomer": "CSc1cnccc1C(=O)O", "relative_enthalpy_kcal_per_mol": 0.0}
{"isomer": "COC(=O)c1cncc(S)c1", "relative_enthalpy_kcal_per_mol": 4.4}
{"isomer": "N#C[C@](O)(S)Cc1ccco1", "relative_enthalpy_kcal_per_mol": 31.2}
{"isomer": "C#Cc1cc(S(C)(=O)=O)c[nH]1", "relative_enthalpy_kcal_per_mol": 54.3}
{"isomer": "C/C(=C\\c1cccs1)[N+](=O)[O-]", "relative_enthalpy_kcal_per_mol": 77.9}
{"isomer": "C#CCOc1ccc(NO)s1", "relative_enthalpy_kcal_per_mol": 108.1}

## C9H16FP (±0.2 kcal/mol)

{"isomer": "CP(C)[C@H]1C=CCC[C@@H]1CF", "relative_enthalpy_kcal_per_mol": 0.0}
{"isomer": "CP(C)[C@H]1C=CCC[C@H]1CF", "relative_enthalpy_kcal_per_mol": 0.4}

## C4H7NO2S2 (±0.19 kcal/mol)

{"isomer": "C[S@](=O)C[C@@](O)(S)C#N", "relative_enthalpy_kcal_per_mol": 0.0}
{"isomer": "C[S@](=O)C[C@](O)(S)C#N", "relative_enthalpy_kcal_per_mol": 0.7}

## C8H11ClO3 (±0.2 kcal/mol)

{"isomer": "C=C[C@H](CCl)OC/C=C/C(=O)O", "relative_enthalpy_kcal_per_mol": 0.0}
{"isomer": "C=C[C@H](CCl)OC/C=C\\C(=O)O", "relative_enthalpy_kcal_per_mol": 1.0}

## C10H6N2O2 (±0.6 kcal/mol)

{"isomer": "N#Cc1ccc2cc(C(N)=O)oc2c1", "relative_enthalpy_kcal_per_mol": 0.0}
{"isomer": "C#Cc1cc(OC(C)=O)nc(C#C)n1", "relative_enthalpy_kcal_per_mol": 83.5}
{"isomer": "C#Cc1cccc2cc([N+](=O)[O-])[nH]c12", "relative_enthalpy_kcal_per_mol": 99.4}

## C13H23N3O4S (±0.9 kcal/mol)

{"isomer": "NC(=O)[C@]12C[C@@]1(S(N)(=O)=O)CN(CO)C[C@@H]2CC1CCC1", "relative_enthalpy_kcal_per_mol": 0.0}
{"isomer": "CS(=O)(=O)[C@H]1CCC[C@@H](CO)[C@H](OCc2c[nH]nn2)CC1", "relative_enthalpy_kcal_per_mol": 13.9}
{"isomer": "C=CN[C@H](S)[C@H](OC(=O)O)[C@H](C)[C@@H]1CCN[C@H]1C/C=N\\O", "relative_enthalpy_kcal_per_mol": 14.2}
{"isomer": "COC(=O)N1CCCC[C@H](CN2CC[C@H]([N+](=O)[O-])SC2)C1", "relative_enthalpy_kcal_per_mol": 35.2}
{"isomer": "CN[C@H](CO)N(C)[C@]1(/C=N/O)[C@@H](C=O)CSC[C@@H]1C(C)=O", "relative_enthalpy_kcal_per_mol": 49.3}

## C7H12O2 (±0.4 kcal/mol)

{"isomer": "O=C1CCCC[C@H]1CO", "relative_enthalpy_kcal_per_mol": 0.0}
{"isomer": "C[C@H]1CC[C@H](CO)C1=O", "relative_enthalpy_kcal_per_mol": 1.5}
{"isomer": "O=C1CCC(CO)CC1", "relative_enthalpy_kcal_per_mol": 2.4}
{"isomer": "CC[C@H]1CC[C@H](O)C1=O", "relative_enthalpy_kcal_per_mol": 2.4}
{"isomer": "O=C1CCC[C@H]1CCO", "relative_enthalpy_kcal_per_mol": 3.6}
{"isomer": "CC(=O)[C@H]1CO[C@H](C)C1", "relative_enthalpy_kcal_per_mol": 8.6}
{"isomer": "COC[C@H]1CCCC1=O", "relative_enthalpy_kcal_per_mol": 14.3}
{"isomer": "CC[C@H]1CO[C@H](C=O)C1", "relative_enthalpy_kcal_per_mol": 17.6}